Bonds broken and formed, computed (isolated molecules, 298.15 K, bond dissociation enthalpies in kJ/mol, ±1.9 kJ/mol)

CBCP(C)C + chlorine, ClCl -> CBCP(C)CCl + hydrogen chloride, Cl; broken C-H in CBCP(C)C 407.4, Cl-Cl in chlorine, ClCl 242.0; formed C-Cl in CBCP(C)CCl 332.6, H-Cl in hydrogen chloride, Cl 431.1; ΔH 649.4 - 763.7 = -114.3 kJ/mol